Electron affinities of radicals, computed (gas phase, 298.15 K, ±1.9 kJ/mol)

radical: anion | electron affinity (kJ/mol)
C1[N]C2COCC12: C1[N-]C2COCC12 | 77.2
C1NC2C[N]CC2CS1: C1NC2C[N-]CC2CS1 | 95.2
C1NC2C[N]C2CS1: C1NC2C[N-]C2CS1 | 99.5
C1[N]C2CCOC2N1: C1[N-]C2CCOC2N1 | 102.8
C1NC2C[N]CC2O1: C1NC2C[N-]CC2O1 | 105.5
C1[N]C2COCC2N1: C1[N-]C2COCC2N1 | 107.6
C1[N]C2CCSC2N1: C1[N-]C2CCSC2N1 | 118.7
C1[N]C2COCC2O1: C1[N-]C2COCC2O1 | 123.0
C1[N]C2CNCC2O1: C1[N-]C2CNCC2O1 | 126.9
C1[N]C2OCCC2N1: C1[N-]C2OCCC2N1 | 127.7
C1[N]C2COSC2N1: C1[N-]C2COSC2N1 | 135.1
C1[N]C2COC2O1: C1[N-]C2COC2O1 | 139.0
C1[N]C2CCSC2CO1: C1[N-]C2CCSC2CO1 | 150.7
C1[N]C2CSC2O1: C1[N-]C2CSC2O1 | 151.9